# Computed bond lengths and angles of C=CCc1cccc(-c2ccc(OC)cc2)c1 (gas phase, atoms numbered as in the SMILES, hydrogens last)

bond	length (Å)
C1=C2	1.332
C2-C3	1.506
C3-C4	1.503
C4:C5	1.393
C5:C6	1.391
C6:C7	1.389
C7:C8	1.398
C8-C9	1.478
C9:C10	1.401
C10:C11	1.383
C11:C12	1.396
C12-O13	1.360
O13-C14	1.414
C12:C15	1.391
C15:C16	1.394
C8:C17	1.397
C17:C4	1.393
C16:C9	1.392

angle	value (degrees)
C1-C2-C3	125.8
C2-C3-C4	114.3
C3-C4-C5	120.9
C3-C4-C17	120.2
C5-C4-C17	118.9
C4-C5-C6	120.3
C5-C6-C7	120.3
C6-C7-C8	120.4
C7-C8-C9	120.9
C7-C8-C17	118.4
C9-C8-C17	120.7
C8-C9-C10	121.1
C8-C9-C16	121.1
C10-C9-C16	117.8